**Calculated tautomers (gas phase, 298.15 K, ±0.016 eV)**

tautomer A: tautomer B; ΔH (A to B) (eV); ΔG (A to B) (eV); B at equilibrium (%)
CN(CN)C(O)=CCl: CN(CN)C(=O)CCl; -0.886; -0.893; >99